Deprotonation enthalpies, computed (isolated molecules, 298.15 K, ±0.02 eV)

C=CC1CCCC(N)C1

ion formed,atom,deprotonation enthalpy (eV)
C=CC1CCCC([NH-])C1,N,17.038

C=CC1CCCC(NC(C)=O)C1

ion formed,atom,deprotonation enthalpy (eV)
C=CC1CCCC([N-]C(C)=O)C1,N,15.490
C=CC1CCCC(NC([CH2-])=O)C1,C,16.285

C=CC1CCCC(OS(=O)(=O)O)C1

ion formed,atom,deprotonation enthalpy (eV)
C=CC1CCCC(OS(=O)(=O)[O-])C1,O,13.526

C=CC1CCCC(OS(C)(=O)=O)C1

ion formed,atom,deprotonation enthalpy (eV)
C=CC1CCCC(OS([CH2-])(=O)=O)C1,C,15.718

C=CC1CCCC(S)C1

ion formed,atom,deprotonation enthalpy (eV)
C=CC1CCCC([S-])C1,S,15.212